Calculated tautomers (isolated molecules, 298.15 K, from a machine-learned potential, ±1.7 kJ/mol):

| tautomer A | tautomer B | ΔH (A to B) (kJ/mol) | ΔG (A to B) (kJ/mol) |
| --- | --- | --- | --- |
| CC1CC(=[N+]([O-])O)CO1 | CC1CC([N+](=O)[O-])CO1 | -48 | -47 |